## Proton affinities (calculated, gas phase, 298.15 K, machine-learned potential, ±0.6 kcal/mol)

### Sc1ccc(Cc2ccccc2)cn1

ion formed: atom, proton affinity (kcal/mol)
- Sc1ccc(Cc2ccccc2)c[nH+]1: N, 225.4
- [SH2+]c1ccc(Cc2ccccc2)cn1: S, 190.8

### Sc1ccc(Cl)nc1

- Sc1ccc(Cl)[nH+]c1: N, 214.6
- [SH2+]c1ccc(Cl)nc1: S, 179.5

### c1ccc(-c2ccc(-c3ccccc3)nc2)cc1

- c1ccc(-c2ccc(-c3ccccc3)[nH+]c2)cc1: N, 231.6

### c1ccc(-c2ccc(C3CC3)cn2)cc1

- c1ccc(-c2ccc(C3CC3)c[nH+]2)cc1: N, 232.6

### c1ccc(-c2ccc(C3CC3)nc2)cc1

- c1ccc(-c2ccc(C3CC3)[nH+]c2)cc1: N, 232.3

### c1ccc(Cc2ccc(C3CC3)cn2)cc1

- c1ccc(Cc2ccc(C3CC3)c[nH+]2)cc1: N, 235.4

### Brc1cc(C2CC2)ccn1

- Brc1cc(C2CC2)cc[nH+]1: N, 223.7

### Brc1cc(Cc2ccccc2)ccn1

- Brc1cc(Cc2ccccc2)cc[nH+]1: N, 222.9

### Brc1ccnc(Br)c1

- Brc1cc[nH+]c(Br)c1: N, 214.2

### Brc1ccnc(C2CC2)c1

- Brc1cc[nH+]c(C2CC2)c1: N, 226.0

### Brc1ccnc(Cc2ccccc2)c1

- Brc1cc[nH+]c(Cc2ccccc2)c1: N, 228.7

### C#Cc1cc(-c2ccccc2)ccn1

- C#Cc1cc(-c2ccccc2)cc[nH+]1: N, 228.6